# Bond lengths and angles (calculated, gas phase, atoms numbered as in the SMILES, hydrogens last)

## CC(C)(C)[C@@H]1CCC=C[C@H]1C(=O)O

bond	length (Å)
C1-C2	1.530
C2-C3	1.531
C2-C4	1.531
C2-C5	1.554
C5-C6	1.530
C6-C7	1.522
C7-C8	1.498
C8=C9	1.332
C9-C10	1.515
C10-C11	1.516
C11=O12	1.202
C11-O13	1.352
C10-C5	1.537

angle	value (degrees)
C1-C2-C3	108.5
C1-C2-C4	108.7
C1-C2-C5	111.9
C3-C2-C4	107.3
C3-C2-C5	111.1
C4-C2-C5	109.2
C2-C5-C6	112.8
C2-C5-C10	113.2
C6-C5-C10	109.8
C5-C6-C7	111.4
C6-C7-C8	110.1
C7-C8-C9	122.2
C8-C9-C10	123.9
C9-C10-C11	104.4

## O=[N+]([O-])c1ncccc1C1CC1

bond	length (Å)
O1=N2	1.223
N2-O3	1.217
N2-C4	1.477
C4:N5	1.314
N5:C6	1.336
C6:C7	1.388
C7:C8	1.389
C8:C9	1.392
C9-C10	1.485
C10-C11	1.505
C11-C12	1.503
C9:C4	1.393
C12-C10	1.501

angle	value (degrees)
O1-N2-O3	126.1
O1-N2-C4	116.4
O3-N2-C4	117.5
N2-C4-N5	114.3
N2-C4-C9	118.3
N5-C4-C9	127.5
C4-N5-C6	116.3
N5-C6-C7	122.7
C6-C7-C8	118.8
C7-C8-C9	120.1
C8-C9-C10	122.8
C8-C9-C4	114.6
C10-C9-C4	122.6
C9-C10-C11	119.5

## CO[C@@](O)(CC(=O)O)B(O)O

bond	length (Å)
C1-O2	1.417
O2-C3	1.412
C3-O4	1.418
C3-C5	1.530
C5-C6	1.505
C6=O7	1.198
C6-O8	1.362
C3-B9	1.608
B9-O10	1.353
B9-O11	1.355

angle	value (degrees)
C1-O2-C3	113.9
O2-C3-O4	111.0
O2-C3-C5	104.3
O2-C3-B9	113.3
O4-C3-C5	112.2
O4-C3-B9	105.1
C5-C3-B9	111.1
C3-C5-C6	113.0
C5-C6-O7	126.3
C5-C6-O8	112.0
O7-C6-O8	121.8
C3-B9-O10	120.4
C3-B9-O11	118.4
O10-B9-O11	121.2

## O=C(NC1CNCCCNC1)N[C@@H]1CCOC1

bond	length (Å)
O1=C2	1.221
C2-N3	1.363
N3-C4	1.447
C4-C5	1.529
C5-N6	1.463
N6-C7	1.461
C7-C8	1.520
C8-C9	1.529
C9-N10	1.451
N10-C11	1.446
C2-N12	1.385
N12-C13	1.454
C13-C14	1.540
C14-C15	1.539
C15-O16	1.421
O16-C17	1.421
C11-C4	1.535
C17-C13	1.527

angle	value (degrees)
O1-C2-N3	123.3
O1-C2-N12	122.4
N3-C2-N12	114.3
C2-N3-C4	121.7
N3-C4-C5	107.1
N3-C4-C11	112.5
C5-C4-C11	116.3
C4-C5-N6	114.0
C5-N6-C7	116.5
N6-C7-C8	115.2
C7-C8-C9	117.4
C8-C9-N10	118.2
C9-N10-C11	120.2
N10-C11-C4	118.9